Conformers (computed, isolated molecules, atoms numbered as in the SMILES, hydrogens last, from a machine-learned potential, ±0.1 kcal/mol)

O=C(/C=C(\O)CF)CCl

{"conformer": "1", "shape": "O1-C2-C3-C4 0°; C3-C4-O5-H11 0°; C3-C4-C6-F7 -1°; O1-C2-C8-Cl9 163°; hydrogen bond O5-H···O1 1.65 Å", "relative_energy_kcal_per_mol": 0.00}
{"conformer": "2", "shape": "O1-C2-C3-C4 0°; C3-C4-O5-H11 0°; C3-C4-C6-F7 2°; O1-C2-C8-Cl9 -153°; hydrogen bond O5-H···O1 1.65 Å", "relative_energy_kcal_per_mol": 0.03}

O=C(/C=C(/O)CF)CO

{"conformer": "1", "shape": "O1-C2-C3-C4 0°; C3-C4-O5-H11 -180°; C3-C4-C6-F7 180°; O1-C2-C8-O9 0°; C2-C8-O9-H16 0°; hydrogen bond O9-H···O1 1.99 Å", "relative_energy_kcal_per_mol": 0.00}
{"conformer": "2", "shape": "O1-C2-C3-C4 0°; C3-C4-O5-H11 180°; C3-C4-C6-F7 -180°; O1-C2-C8-O9 178°; C2-C8-O9-H16 177°", "relative_energy_kcal_per_mol": 4.03}

O=C(/C=C(\O)CF)CO

{"conformer": "1", "shape": "O1-C2-C3-C4 0°; C3-C4-O5-H11 0°; C3-C4-C6-F7 0°; O1-C2-C8-O9 0°; C2-C8-O9-H16 0°; hydrogen bond O5-H···O1 1.69 Å; hydrogen bond O9-H···O1 2.01 Å", "relative_energy_kcal_per_mol": 0.00}
{"conformer": "2", "shape": "O1-C2-C3-C4 0°; C3-C4-O5-H11 1°; C3-C4-C6-F7 2°; O1-C2-C8-O9 169°; C2-C8-O9-H16 -74°; hydrogen bond O5-H···O1 1.64 Å", "relative_energy_kcal_per_mol": 3.15}

O=C(/C=C(\O)CF)Cc1ccncc1

{"conformer": "1", "shape": "O1-C2-C3-C4 -2°; C3-C4-O5-H16 0°; C3-C4-C6-F7 0°; O1-C2-C8-C9 -102°; C2-C8-C9-C10 68°; hydrogen bond O5-H···O1 1.65 Å", "relative_energy_kcal_per_mol": 0.00}
{"conformer": "2", "shape": "O1-C2-C3-C4 -1°; C3-C4-O5-H16 0°; C3-C4-C6-F7 -3°; O1-C2-C8-C9 106°; C2-C8-C9-C10 -71°; hydrogen bond O5-H···O1 1.66 Å", "relative_energy_kcal_per_mol": 0.00}
{"conformer": "3", "shape": "O1-C2-C3-C4 1°; C3-C4-O5-H16 0°; C3-C4-C6-F7 -1°; O1-C2-C8-C9 149°; C2-C8-C9-C10 106°; hydrogen bond O5-H···O1 1.65 Å", "relative_energy_kcal_per_mol": 0.39}
{"conformer": "4", "shape": "O1-C2-C3-C4 0°; C3-C4-O5-H16 0°; C3-C4-C6-F7 0°; O1-C2-C8-C9 13°; C2-C8-C9-C10 -73°; hydrogen bond O5-H···O1 1.66 Å", "relative_energy_kcal_per_mol": 0.71}
{"conformer": "5", "shape": "O1-C2-C3-C4 0°; C3-C4-O5-H16 0°; C3-C4-C6-F7 0°; O1-C2-C8-C9 -5°; C2-C8-C9-C10 -98°; hydrogen bond O5-H···O1 1.66 Å", "relative_energy_kcal_per_mol": 0.72}

O=C(/C=C(/O)CO)CO

{"conformer": "1", "shape": "O1-C2-C3-C4 -1°; C3-C4-O5-H11 -180°; C3-C4-C6-O7 -176°; C4-C6-O7-H14 -156°; O1-C2-C8-O9 -1°; hydrogen bond O5-H···O7 1.85 Å; hydrogen bond O9-H···O1 1.98 Å", "relative_energy_kcal_per_mol": 0.00}
{"conformer": "2", "shape": "O1-C2-C3-C4 10°; C3-C4-O5-H11 177°; C3-C4-C6-O7 -70°; C4-C6-O7-H14 75°; O1-C2-C8-O9 0°; hydrogen bond O7-H···O1 1.97 Å; hydrogen bond O9-H···O1 2.00 Å", "relative_energy_kcal_per_mol": 2.54}
{"conformer": "3", "shape": "O1-C2-C3-C4 1°; C3-C4-O5-H11 180°; C3-C4-C6-O7 179°; C4-C6-O7-H14 178°; O1-C2-C8-O9 -177°; hydrogen bond O5-H···O7 1.85 Å", "relative_energy_kcal_per_mol": 4.55}

O=C(/C=C(\O)CO)CO

{"conformer": "1", "shape": "O1-C2-C3-C4 0°; C3-C4-O5-H11 0°; C3-C4-C6-O7 0°; C4-C6-O7-H14 177°; O1-C2-C8-O9 0°; hydrogen bond O5-H···O1 1.69 Å; hydrogen bond O9-H···O1 2.00 Å", "relative_energy_kcal_per_mol": 0.00}
{"conformer": "2", "shape": "O1-C2-C3-C4 -1°; C3-C4-O5-H11 1°; C3-C4-C6-O7 -129°; C4-C6-O7-H14 -52°; O1-C2-C8-O9 0°; hydrogen bond O5-H···O1 1.69 Å; hydrogen bond O9-H···O1 2.01 Å", "relative_energy_kcal_per_mol": 0.08}
{"conformer": "3", "shape": "O1-C2-C3-C4 1°; C3-C4-O5-H11 -1°; C3-C4-C6-O7 134°; C4-C6-O7-H14 48°; O1-C2-C8-O9 -177°; hydrogen bond O5-H···O1 1.64 Å", "relative_energy_kcal_per_mol": 3.04}
{"conformer": "4", "shape": "O1-C2-C3-C4 0°; C3-C4-O5-H11 -1°; C3-C4-C6-O7 -4°; C4-C6-O7-H14 -68°; O1-C2-C8-O9 -173°; hydrogen bond O5-H···O1 1.65 Å", "relative_energy_kcal_per_mol": 3.10}
{"conformer": "5", "shape": "O1-C2-C3-C4 1°; C3-C4-O5-H11 -1°; C3-C4-C6-O7 -1°; C4-C6-O7-H14 177°; O1-C2-C8-O9 -169°; hydrogen bond O5-H···O1 1.63 Å", "relative_energy_kcal_per_mol": 3.42}